# Conformers, computed (isolated molecules, atoms numbered as in the SMILES, hydrogens last, machine-learned potential, ±0.004 eV)

## CO[C@@H]1C[C@H]2CCNCS[C@@H]2CC[C@H]1OC[C@H]1C[C@@]1(OC)[N+](=O)[O-]

| conformer | shape | relative energy (eV) |
| --- | --- | --- |
| 1 | C1-O2-C3-C4 -72°; C13-C14-O15-C16 -158°; C14-O15-C16-C17 68°; O15-C16-C17-C18 -171°; C18-C19-O20-C21 72° | 0.000 |
| 2 | C1-O2-C3-C4 -143°; C13-C14-O15-C16 -145°; C14-O15-C16-C17 169°; O15-C16-C17-C18 -131°; C18-C19-O20-C21 75° | 0.002 |
| 3 | C1-O2-C3-C4 -163°; C13-C14-O15-C16 55°; C14-O15-C16-C17 179°; O15-C16-C17-C18 -144°; C18-C19-O20-C21 73° | 0.043 |
| 4 | C1-O2-C3-C4 -142°; C13-C14-O15-C16 -112°; C14-O15-C16-C17 -71°; O15-C16-C17-C18 107°; C18-C19-O20-C21 -138° | 0.116 |
| 5 | C1-O2-C3-C4 -67°; C13-C14-O15-C16 58°; C14-O15-C16-C17 165°; O15-C16-C17-C18 -150°; C18-C19-O20-C21 -137° | 0.186 |

## C[C@@H]1C[C@@H]([N+](=O)[O-])CC[C@@H]1N(C)C

| conformer | shape | relative energy (eV) |
| --- | --- | --- |
| 1 | C3-C4-N5-O6 61°; C9-C10-N11-C12 55°; C1 on C2 axial; N5 on C4 equatorial; N11 on C10 equatorial | 0.000 |
| 2 | C3-C4-N5-O6 64°; C9-C10-N11-C12 -33°; C1 on C2 axial; N5 on C4 equatorial; N11 on C10 equatorial | 0.096 |
| 3 | C3-C4-N5-O6 -41°; C9-C10-N11-C12 178° | 0.250 |
| 4 | C3-C4-N5-O6 34°; C9-C10-N11-C12 -58° | 0.277 |
| 5 | C3-C4-N5-O6 53°; C9-C10-N11-C12 69° | 0.280 |

## C[C@@H]1C[C@H]([N+](=O)[O-])CC[C@@H]1N(C)C

| conformer | shape | relative energy (eV) |
| --- | --- | --- |
| 1 | C3-C4-N5-O6 -66°; C9-C10-N11-C12 34°; C1 on C2 equatorial; N5 on C4 equatorial; N11 on C10 axial | 0.000 |
| 2 | C3-C4-N5-O6 118°; C9-C10-N11-C12 77°; C1 on C2 equatorial; N5 on C4 equatorial; N11 on C10 axial | 0.005 |
| 3 | C3-C4-N5-O6 119°; C9-C10-N11-C12 -83°; C1 on C2 equatorial; N5 on C4 equatorial; N11 on C10 axial | 0.096 |
| 4 | C3-C4-N5-O6 110°; C9-C10-N11-C12 178° | 0.103 |
| 5 | C3-C4-N5-O6 113°; C9-C10-N11-C12 -56° | 0.138 |

## COC/C=C/OCCC(C)=O

| conformer | shape | relative energy (eV) |
| --- | --- | --- |
| 1 | C1-O2-C3-C4 -70°; O2-C3-C4-C5 116°; C4-C5-O6-C7 0°; C5-O6-C7-C8 -178°; O6-C7-C8-C9 65° | 0.000 |
| 2 | C1-O2-C3-C4 177°; O2-C3-C4-C5 117°; C4-C5-O6-C7 2°; C5-O6-C7-C8 179°; O6-C7-C8-C9 -179° | 0.002 |
| 3 | C1-O2-C3-C4 -70°; O2-C3-C4-C5 117°; C4-C5-O6-C7 0°; C5-O6-C7-C8 -80°; O6-C7-C8-C9 180° | 0.042 |
| 4 | C1-O2-C3-C4 -177°; O2-C3-C4-C5 -116°; C4-C5-O6-C7 0°; C5-O6-C7-C8 81°; O6-C7-C8-C9 179° | 0.061 |
| 5 | C1-O2-C3-C4 179°; O2-C3-C4-C5 0°; C4-C5-O6-C7 1°; C5-O6-C7-C8 -179°; O6-C7-C8-C9 59° | 0.068 |

## COC/C=C\OCCC(C)=O

| conformer | shape | relative energy (eV) |
| --- | --- | --- |
| 1 | C1-O2-C3-C4 177°; O2-C3-C4-C5 108°; C4-C5-O6-C7 -139°; C5-O6-C7-C8 76°; O6-C7-C8-C9 -78° | 0.000 |
| 2 | C1-O2-C3-C4 -69°; O2-C3-C4-C5 117°; C4-C5-O6-C7 -162°; C5-O6-C7-C8 86°; O6-C7-C8-C9 -79° | 0.031 |
| 3 | C1-O2-C3-C4 -70°; O2-C3-C4-C5 110°; C4-C5-O6-C7 174°; C5-O6-C7-C8 180°; O6-C7-C8-C9 180° | 0.041 |
| 4 | C1-O2-C3-C4 -72°; O2-C3-C4-C5 122°; C4-C5-O6-C7 -159°; C5-O6-C7-C8 75°; O6-C7-C8-C9 54° | 0.047 |

## C#Cc1ccc(CN)c(C(=O)OC)c1

| conformer | shape | relative energy (eV) |
| --- | --- | --- |
| 1 | C5-C6-C7-N8 99°; C6-C7-N8-H20 -52°; C6-C9-C10-O11 21°; C9-C10-O12-C13 -178°; hydrogen bond N8-H···O11 2.24 Å | 0.000 |
| 2 | C5-C6-C7-N8 -94°; C6-C7-N8-H20 169°; C6-C9-C10-O11 -23°; C9-C10-O12-C13 177°; hydrogen bond N8-H···O11 2.27 Å | 0.033 |
| 3 | C5-C6-C7-N8 -8°; C6-C7-N8-H20 168°; C6-C9-C10-O11 14°; C9-C10-O12-C13 -178° | 0.050 |
| 4 | C5-C6-C7-N8 95°; C6-C7-N8-H20 60°; C6-C9-C10-O11 -156°; C9-C10-O12-C13 180° | 0.064 |
| 5 | C5-C6-C7-N8 5°; C6-C7-N8-H20 -63°; C6-C9-C10-O11 -13°; C9-C10-O12-C13 179° | 0.087 |